Effects of one substituent (computed, isolated molecules, 298.15 K, machine-learned potential, ±0.5 kcal/mol)

Hydration of the carbonyl group with O:

substituent: molecule, product, reaction enthalpy (kcal/mol)
4-fluorophenyl: C=CCC(CC=O)c1ccc(F)cc1, C=CCC(CC(O)O)c1ccc(F)cc1, -7.7
allyl: C=CCC(CC=C)CC=O, C=CCC(CC=C)CC(O)O, -6.6
H: C=CCCCC=O, C=CCCCC(O)O, -6.6
cyclobutyl: C=CCC(CC=O)C1CCC1, C=CCC(CC(O)O)C1CCC1, -6.5
dihydroxyboryl: C=CCC(CC=O)B(O)O, C=CCC(CC(O)O)B(O)O, -5.1

Proton affinity:

substituent: molecule, product, proton affinity (kcal/mol)
cyanomethyl: N#CCC1CN1, N#CCC1C[NH2+]1, 212.4
mercapto: SC1CN1, SC1C[NH2+]1, 214.3
acetoxy: CC(=O)OC1CN1, CC(=O)OC1C[NH2+]1, 216.4
2-furyl: c1coc(C2CN2)c1, c1coc(C2C[NH2+]2)c1, 221.0
2-thienyl: c1csc(C2CN2)c1, c1csc(C2C[NH2+]2)c1, 221.4